## Reaction enthalpies from bond strengths, computed (isolated molecules, 298.15 K, bond dissociation enthalpies in kJ/mol, ±2 kJ/mol)

N#CCCC(=O)SCc1ccc(C(F)(F)F)cc1 + hydrogen ([H][H]) → acetonitrile (CC#N) + CC(=O)SCc1ccc(C(F)(F)F)cc1: ΔH -50.6 kJ/mol
  broken: C-C in N#CCCC(=O)SCc1ccc(C(F)(F)F)cc1 323.6, H-H in hydrogen ([H][H]) 435.4
  formed: C-H in acetonitrile (CC#N) 403.1, C-H in CC(=O)SCc1ccc(C(F)(F)F)cc1 406.5

N#CCCSC(=O)CC=O + methane (C) → CCC#N + CSC(=O)CC=O: ΔH 7.6 kJ/mol
  broken: C-C in N#CCCSC(=O)CC=O 320.9, C-H in methane (C) 438.0
  formed: C-C in CCC#N 350.1, C-H in CSC(=O)CC=O 401.2